## Bond dissociation enthalpy by substituent, computed (isolated molecules, 298.15 K, from a machine-learned potential, ±0.5 kcal/mol)

substituent: molecule; product; bond dissociation enthalpy (kcal/mol)
4-nitrophenyl: O=C(C[SiH3])C(=O)Cc1ccc([N+](=O)[O-])cc1; O=[C]C(=O)C[SiH3] + [CH2]c1ccc([N+](=O)[O-])cc1; 71.9
trifluoromethoxy: O=C(C[SiH3])C(=O)COC(F)(F)F; O=[C]C(=O)C[SiH3] + [CH2]OC(F)(F)F; 80.3
acetoxy: CC(=O)OCC(=O)C(=O)C[SiH3]; [CH2]OC(C)=O + O=[C]C(=O)C[SiH3]; 82.0
chloromethyl: O=C(C[SiH3])C(=O)CCCl; O=[C]C(=O)C[SiH3] + [CH2]CCl; 83.2
cyclobutyl: O=C(C[SiH3])C(=O)CC1CCC1; O=[C]C(=O)C[SiH3] + [CH2]C1CCC1; 83.6
H: CC(=O)C(=O)C[SiH3]; [CH3] + O=[C]C(=O)C[SiH3]; 85.1